Computed bond dissociation enthalpy by substituent (isolated molecules, 298.15 K, from a machine-learned potential, ±2 kJ/mol)

substituent: molecule | product | bond dissociation enthalpy (kJ/mol)
- ethyl: CCN1CCC(C(F)(F)F)C1 | CCN1C[CH]C(C(F)(F)F)C1 + [H] | 414
- ethynyl: C#CN1CCC(C(F)(F)F)C1 | C#CN1C[CH]C(C(F)(F)F)C1 + [H] | 414
- phenyl: FC(F)(F)C1CCN(c2ccccc2)C1 | FC(F)(F)C1[CH]CN(c2ccccc2)C1 + [H] | 414
- cyclopropyl: FC(F)(F)C1CCN(C2CC2)C1 | FC(F)(F)C1[CH]CN(C2CC2)C1 + [H] | 414
- cyano: N#CN1CCC(C(F)(F)F)C1 | N#CN1C[CH]C(C(F)(F)F)C1 + [H] | 415
- carbamoyl: NC(=O)N1CCC(C(F)(F)F)C1 | NC(=O)N1C[CH]C(C(F)(F)F)C1 + [H] | 416
- methoxycarbonyl: COC(=O)N1CCC(C(F)(F)F)C1 | COC(=O)N1C[CH]C(C(F)(F)F)C1 + [H] | 416
- formyl: O=CN1CCC(C(F)(F)F)C1 | O=CN1C[CH]C(C(F)(F)F)C1 + [H] | 417

- ethynyl: C#CC(N)C(=O)OCC(C)(C)C | C#C[CH]N + CC(C)(C)CO[C]=O | 304
- cyano: CC(C)(C)COC(=O)C(N)C#N | CC(C)(C)CO[C]=O + N#C[CH]N | 306
- carbamoyl: CC(C)(C)COC(=O)C(N)C(N)=O | CC(C)(C)CO[C]=O + N[CH]C(N)=O | 317
- aminomethyl: CC(C)(C)COC(=O)C(N)CN | CC(C)(C)CO[C]=O + N[CH]CN | 357
- methoxy: COC(N)C(=O)OCC(C)(C)C | CO[CH]N + CC(C)(C)CO[C]=O | 360
- ethyl: CCC(N)C(=O)OCC(C)(C)C | CC[CH]N + CC(C)(C)CO[C]=O | 363
- bromo: CC(C)(C)COC(=O)C(N)Br | CC(C)(C)CO[C]=O + N[CH]Br | 373
- fluoro: CC(C)(C)COC(=O)C(N)F | CC(C)(C)CO[C]=O + N[CH]F | 376

- H: Cc1cccc(C(N)=O)c1 | Cc1cc[c]c(C(N)=O)c1 + [H] | 465
- aminomethyl: NCCc1cccc(C(N)=O)c1 | NCCc1cc[c]c(C(N)=O)c1 + [H] | 465
- hydroxymethyl: NC(=O)c1cccc(CCO)c1 | NC(=O)c1[c]ccc(CCO)c1 + [H] | 465
- methoxymethyl: COCCc1cccc(C(N)=O)c1 | COCCc1cc[c]c(C(N)=O)c1 + [H] | 465
- acetyl: CC(=O)Cc1cccc(C(N)=O)c1 | CC(=O)Cc1cc[c]c(C(N)=O)c1 + [H] | 465
- fluoromethyl: NC(=O)c1cccc(CCF)c1 | NC(=O)c1[c]ccc(CCF)c1 + [H] | 465
- trifluoromethoxy: NC(=O)c1cccc(COC(F)(F)F)c1 | NC(=O)c1[c]ccc(COC(F)(F)F)c1 + [H] | 466
- trifluoromethyl: NC(=O)c1cccc(CC(F)(F)F)c1 | NC(=O)c1[c]ccc(CC(F)(F)F)c1 + [H] | 466